Tautomeric equilibria, computed (isolated molecules, 298.15 K, ±0.017 eV)

tautomer A	tautomer B	ΔH (A to B) (eV)	ΔG (A to B) (eV)	B at equilibrium (%)
C=CCN=CCCCO	C=CCNC=CCCO	0.102	0.117	1
C=CCN=CCCO	C=CCNC=CCO	0.259	0.222	<1
C=CCN=CCCOC	C=CCNC=CCOC	0.130	0.147	<1
C=CC(Br)N=CC	C=CNC(Br)C=C	0.081	0.113	1
C=CC(C#CC)N=CC	C=CNC(C#CC)C=C	0.233	0.252	<1
C=CC(C#N)N=CC	C=CNC(C#N)C=C	0.247	0.268	<1